Vibrations, calculated (gas phase, harmonic):

**CS(=O)(=O)[C@@H]1C[C@@]23CCCC[C@H]2C[C@@H](C(=O)O)SCC[C@H]3CN1, C16H27NO4S2**

Frequencies (harmonic, cm-1): 29, 50, 56, 59, 86, 89, 99, 139, 153, 172, 179, 188, 194, 224, 229, 240, 264, 287, 296, 313, 327, 336, 347, 373, 378, 400, 430, 460, 468, 493, 498, 514, 522, 547, 569, 581, 598, 651, 653, 679, 701, 750, 778, 787, 794, 809, 816, 855, 861, 892, 904, 906, 919, 928, 949, 969, 971, 974, 990, 994, 1010, 1020, 1045, 1058, 1065, 1072, 1104, 1110, 1111, 1121, 1143, 1154, 1167, 1169, 1173, 1182, 1198, 1224, 1237, 1249, 1253, 1259, 1263, 1282, 1303, 1308, 1313, 1316, 1328, 1332, 1342, 1345, 1354, 1360, 1366, 1374, 1378, 1383, 1387, 1395, 1398, 1404, 1407, 1418, 1456, 1463, 1469, 1482, 1485, 1489, 1495, 1498, 1506, 1511, 1528, 1546, 1797, 3002, 3008, 3014, 3018, 3023, 3028, 3032, 3036, 3037, 3045, 3059, 3061, 3064, 3067, 3076, 3080, 3083, 3094, 3104, 3104, 3106, 3128, 3165, 3169, 3185, 3522, 3765
Zero-point energy: 1133 kJ/mol
Entropy at 298.15 K (vibrations below 60 cm^-1 counted as 60): 641.8 J/(mol K)
Rotational constants (GHz): 0.347, 0.150, 0.134

**CS(=O)(=O)[C@@H]1C[C@]23CCCC[C@@H]2C[C@H](C(=O)O)SCC[C@@H]3CN1, C16H27NO4S2**

Frequencies (harmonic, cm-1): 32, 43, 57, 60, 85, 87, 106, 145, 158, 175, 184, 192, 195, 216, 229, 250, 279, 282, 298, 316, 330, 343, 350, 384, 402, 418, 440, 447, 461, 486, 501, 523, 533, 535, 575, 577, 597, 643, 648, 673, 700, 723, 759, 780, 800, 814, 820, 858, 878, 904, 909, 919, 921, 940, 948, 962, 970, 972, 983, 993, 1004, 1039, 1051, 1063, 1068, 1100, 1105, 1110, 1117, 1120, 1136, 1148, 1154, 1163, 1170, 1189, 1202, 1222, 1235, 1250, 1256, 1259, 1273, 1286, 1297, 1308, 1310, 1313, 1320, 1333, 1339, 1348, 1351, 1362, 1365, 1373, 1377, 1383, 1391, 1394, 1400, 1406, 1414, 1420, 1458, 1464, 1470, 1483, 1487, 1491, 1491, 1499, 1503, 1514, 1532, 1546, 1797, 2961, 3005, 3012, 3013, 3017, 3018, 3027, 3031, 3032, 3038, 3050, 3059, 3060, 3064, 3074, 3075, 3079, 3081, 3100, 3114, 3119, 3138, 3170, 3174, 3180, 3522, 3769
Zero-point energy: 1133 kJ/mol
Entropy at 298.15 K (vibrations below 60 cm^-1 counted as 60): 639.0 J/(mol K)
Rotational constants (GHz): 0.340, 0.151, 0.135

**C=C[C@@H](OC/C=C/COC)c1ccccc1, C14H18O2**

Frequencies (harmonic, cm-1): 15, 22, 34, 43, 84, 92, 112, 132, 146, 186, 209, 238, 281, 309, 336, 359, 395, 409, 437, 457, 485, 516, 546, 626, 638, 698, 712, 758, 826, 862, 864, 937, 942, 946, 948, 961, 992, 998, 1007, 1009, 1017, 1019, 1028, 1051, 1078, 1102, 1124, 1138, 1160, 1172, 1178, 1184, 1197, 1218, 1227, 1270, 1301, 1307, 1321, 1324, 1330, 1338, 1353, 1370, 1393, 1408, 1458, 1475, 1483, 1495, 1499, 1500, 1516, 1532, 1632, 1654, 1686, 1721, 2996, 3000, 3003, 3031, 3057, 3091, 3097, 3138, 3139, 3141, 3143, 3158, 3170, 3181, 3192, 3204, 3222, 3234
Zero-point energy: 760 kJ/mol
Entropy at 298.15 K (vibrations below 60 cm^-1 counted as 60): 545.5 J/(mol K)
Rotational constants (GHz): 0.839, 0.263, 0.247

**C=C[C@@H](OC/C=C\COC)c1ccccc1, C14H18O2**

Frequencies (harmonic, cm-1): 14, 16, 40, 50, 67, 84, 100, 141, 162, 192, 225, 252, 265, 276, 342, 362, 408, 411, 432, 523, 523, 574, 592, 623, 637, 696, 714, 767, 781, 858, 863, 931, 939, 951, 956, 987, 989, 991, 1006, 1008, 1018, 1018, 1020, 1031, 1049, 1098, 1102, 1128, 1157, 1166, 1173, 1187, 1196, 1220, 1224, 1258, 1283, 1286, 1319, 1320, 1343, 1349, 1371, 1376, 1417, 1443, 1454, 1477, 1488, 1498, 1501, 1519, 1529, 1536, 1634, 1651, 1692, 1705, 2963, 2991, 3002, 3032, 3042, 3052, 3093, 3140, 3155, 3156, 3167, 3169, 3179, 3179, 3187, 3197, 3207, 3256
Zero-point energy: 761 kJ/mol
Entropy at 298.15 K (vibrations below 60 cm^-1 counted as 60): 544.1 J/(mol K)
Rotational constants (GHz): 0.581, 0.436, 0.302